**Conformers of CC(=O)[C@H]1CN[C@]2(CSc3cc(NN)ccn3)[C@H]3CNC[C@H]3N[C@H]12 (calculated, gas phase, atoms numbered as in the SMILES, hydrogens last, machine-learned potential, ±0.1 kcal/mol)**

conformer: shape | relative energy (kcal/mol)
- 1: C1-C2-C4-C5 178°; N6-C7-C8-S9 -55°; C7-C8-S9-C10 93°; C8-S9-C10-C11 177°; C11-C12-N13-N14 -18°; hydrogen bond N6-H···N17 2.18 Å | 0.00
- 2: C1-C2-C4-C5 163°; N6-C7-C8-S9 -66°; C7-C8-S9-C10 102°; C8-S9-C10-C11 173°; C11-C12-N13-N14 -18° | 1.37
- 3: C1-C2-C4-C5 176°; N6-C7-C8-S9 -66°; C7-C8-S9-C10 100°; C8-S9-C10-C11 177°; C11-C12-N13-N14 -18° | 1.53
- 4: C1-C2-C4-C5 61°; N6-C7-C8-S9 -64°; C7-C8-S9-C10 97°; C8-S9-C10-C11 168°; C11-C12-N13-N14 -161°; hydrogen bond N6-H···N17 2.09 Å | 2.04
- 5: C1-C2-C4-C5 171°; N6-C7-C8-S9 -65°; C7-C8-S9-C10 91°; C8-S9-C10-C11 -160°; C11-C12-N13-N14 -162° | 3.36